# Bonds broken and formed, calculated (isolated molecules, 298.15 K, bond dissociation enthalpies in kJ/mol, machine-learned potential, ±2 kJ/mol)

N#CCCCCCC=O + F (hydrogen fluoride) → N#CCCCCCF + C=O (formaldehyde)
Broken: C-C in N#CCCCCCC=O 350.7, F-H in F (hydrogen fluoride) 570.3
Formed: C-F in N#CCCCCCF 473.7, C-H in C=O (formaldehyde) 368.5
ΔH = 921.0 - 842.2 = 78.8 kJ/mol